**Heats of reaction (calculated, isolated molecules, 298.15 K, machine-learned potential, ±3 kJ/mol)**

reaction	ΔH (kJ/mol)	ΔG (kJ/mol)	log10 K
Fn1ccnn1 + O[N+](=O)[O-] (nitric acid) -> O=[N+]([O-])c1cnnn1F + O (water)	-65.7	-61.0	10.7
N#CCn1ccnn1 + O[N+](=O)[O-] (nitric acid) -> N#CCn1nncc1[N+](=O)[O-] + O (water)	-86.7	-79.8	14.0
N#Cc1ccc(-n2ccnn2)cc1 + C (methane) -> C#N (hydrogen cyanide) + Cc1ccc(-n2ccnn2)cc1	32.7	28.2	-4.9
Nc1ccc(-c2cnn[nH]2)cc1 + O[N+](=O)[O-] (nitric acid) -> Nc1ccc(-c2cnn[nH]2)c([N+](=O)[O-])c1 + O (water)	-111.6	-104.2	18.3